Calculated geometry (isolated molecules, Å, at the energy minimum)

**C/C=C/C(=O)OCCO, C6H10O3**

Rotational constants (GHz): 4.459, 0.725, 0.658

19
C/C=C/C(=O)OCCO
H 2.164 -0.457 -3.713
H -0.694 -1.790 2.318
H -0.051 0.150 -2.563
O 0.204 0.380 1.322
H -1.828 -1.127 3.495
O -1.259 0.083 -0.363
C -0.874 0.338 2.283
H 2.005 0.603 -0.348
C 0.939 0.331 -2.160
H -2.389 -0.950 0.773
H -1.643 1.052 1.991
O -2.601 -1.293 1.650
H 1.894 1.269 -3.820
C 2.072 0.453 -3.120
C 1.056 0.425 -0.834
C -1.482 -1.042 2.465
C -0.128 0.277 0.030
H 3.015 0.632 -2.607
H -0.397 0.666 3.202

**C/C=C\C(=O)OCCO, C6H10O3**

Rotational constants (GHz): 3.553, 0.872, 0.738

19
C/C=C\C(=O)OCCO
H -1.585 1.891 -2.939
O 0.390 1.119 2.772
H 1.567 -1.931 2.120
C 0.907 -1.107 1.863
C -0.665 0.013 -2.590
C 0.110 -0.572 -1.667
O -0.793 0.330 0.374
H -1.962 1.200 -1.349
O 0.937 -1.103 0.419
H 2.186 0.604 1.857
H -0.448 -0.246 -3.620
C -1.791 0.970 -2.393
H -0.201 1.123 2.010
C 0.004 -0.375 -0.209
H -0.105 -1.326 2.201
C 1.403 0.181 2.496
H 0.891 -1.250 -1.976
H -2.702 0.550 -2.823
H 1.858 -0.068 3.455

**N#Cc1ccc(CC(=N)C(N)=O)cc1, C10H9N3O**

Rotational constants (GHz): 2.505, 0.275, 0.271

23
N#Cc1ccc(CC(=N)C(N)=O)cc1
H -1.253 1.792 -0.667
H -0.386 -2.110 0.856
N 3.522 -0.161 -2.494
H -2.399 2.365 1.449
C 1.448 -0.154 -1.275
C -0.744 -0.199 -0.052
C -0.013 -0.533 -1.317
C -1.312 1.062 0.129
H 4.102 -0.353 -3.288
C -2.699 0.778 3.566
C 2.220 -0.498 -2.535
H -1.528 -1.540 2.974
N -3.239 1.047 4.555
O 1.664 -1.034 -3.477
H 1.466 0.593 0.469
N 2.079 0.406 -0.325
H -0.073 -1.600 -1.537
C -1.464 -0.816 2.175
H -0.461 -0.034 -2.178
C -0.824 -1.129 0.985
H 3.882 0.282 -1.668
C -2.033 0.447 2.340
C -1.956 1.390 1.314

**CC(=O)NC1=C[C@H]1Cc1ccccc1, C12H13NO**

Rotational constants (GHz): 1.255, 0.385, 0.314

27
CC(=O)NC1=C[C@H]1Cc1ccccc1
H 1.858 -2.159 -2.901
H -2.048 2.349 3.597
H 1.324 1.627 -0.664
H 1.569 -0.379 1.646
C -1.271 1.483 -0.078
C 1.201 1.380 0.392
H 1.261 -3.807 -3.225
C -0.216 1.639 0.824
C -1.835 2.103 2.566
C -2.590 1.634 0.333
N 0.059 -1.751 -0.884
H -1.053 1.251 -1.113
C 2.431 -0.850 -0.381
H -3.393 1.514 -0.381
H 2.061 -3.407 -1.682
C -0.516 1.953 2.149
H 0.291 2.083 2.860
H -3.901 2.059 1.982
H 3.425 -1.029 -0.738
H 1.888 2.008 0.962
C 1.562 -0.084 0.596
C 1.397 -3.045 -2.466
C -2.876 1.942 1.660
O -0.991 -3.195 -2.256
C 1.155 -1.103 -0.402
H -0.843 -1.513 -0.502
C 0.053 -2.701 -1.893

**CC(=O)c1cnc(N(C)C)c(S)c1SC/C=N/c1nnc[nH]1, C13H16N6OS2**

Rotational constants (GHz): 0.378, 0.162, 0.154

38
CC(=O)c1cnc(N(C)C)c(S)c1SC/C=N/c1nnc[nH]1
H -0.084 2.325 1.293
H 0.640 3.576 -1.412
H -2.049 -0.192 3.601
H 3.982 0.516 -4.216
O 0.111 -0.692 -2.983
H -0.195 -2.568 -1.289
H -0.753 3.812 0.583
H 0.200 -1.507 4.833
C -0.855 -0.291 -2.356
N -0.479 -2.306 0.733
H -2.036 0.027 -4.077
C 2.305 1.796 -1.835
C -1.974 0.421 -3.065
H -1.743 1.483 -3.119
H -1.504 -3.851 2.628
S -1.938 1.918 -0.192
H -0.785 -3.618 4.232
S -2.089 0.802 2.699
H 2.066 -0.157 -2.591
N 3.030 2.823 -2.201
N 2.605 0.698 -2.573
C -0.862 -1.485 1.703
C -1.396 -0.200 1.434
H 1.291 -1.643 3.438
C -1.396 0.257 0.115
C 0.313 -1.283 3.774
C -0.434 2.793 0.375
C 3.542 1.136 -3.456
H 0.254 -3.789 2.798
C -0.690 -3.384 3.173
H -2.925 0.312 -2.549
N 1.375 1.743 -0.801
H 0.273 -0.205 3.639
C -0.939 -0.600 -0.898
C 0.601 2.751 -0.698
N 3.829 2.393 -3.246
N -0.768 -1.936 3.030
C -0.522 -1.874 -0.526